Distorted molecules: calculated positions (bohr), relaxed positions (bohr), forces (hartree/bohr, ±0.00018) and work on the way back, half of force times distance (hartree); atoms in the order of the SMILES, hydrogens last

COC(=O)/C=C\[C@@H](O)C(N)=O:

atom x y z x0 y0 z0 Fx Fy Fz work
C1 -5.678 3.612 1.003 -5.678 3.612 1.003 -0.0004 0.0001 -0.0001 0.0000
O2 -3.532 2.753 2.415 -3.532 2.753 2.415 0.0007 -0.0004 -0.0003 0.0000
C3 -1.907 1.334 1.107 -1.907 1.334 1.107 -0.0004 0.0006 0.0002 0.0000
O4 -2.225 0.799 -1.105 -2.225 0.799 -1.105 0.0000 -0.0009 -0.0003 0.0000
C5 0.236 0.536 2.689 0.236 0.536 2.689 0.0004 -0.0001 -0.0001 0.0000
C6 2.455 -0.258 1.772 2.455 -0.258 1.772 -0.0011 -0.0004 0.0009 0.0000
C7 3.291 -0.425 -0.941 3.291 -0.425 -0.941 0.0058 -0.0065 -0.0027 0.0000
O8 5.874 0.142 -1.085 5.874 0.142 -1.085 -0.0004 0.0017 0.0004 0.0000
C9 2.890 -3.110 -1.971 2.890 -3.110 -1.971 0.0712 -0.0598 -0.0156 0.0000
N10 0.486 -3.774 -2.422 0.486 -3.774 -2.422 0.0169 -0.0019 0.0006 0.0000
O11 4.903 -4.604 -2.346 4.721 -4.469 -2.313 -0.0929 0.0695 0.0176 0.0134
H12 -5.068 4.761 -0.584 -5.068 4.761 -0.584 0.0001 0.0002 -0.0001 0.0000
H13 -6.754 2.010 0.304 -6.754 2.010 0.304 -0.0001 0.0000 0.0001 0.0000
H14 -6.790 4.719 2.318 -6.790 4.719 2.318 0.0001 -0.0001 0.0000 0.0000
H15 -0.043 0.683 4.706 -0.043 0.683 4.706 0.0000 0.0001 -0.0001 0.0000
H16 3.922 -0.780 3.099 3.922 -0.780 3.099 0.0003 -0.0002 -0.0001 0.0000
H17 2.212 0.888 -2.106 2.212 0.888 -2.106 -0.0003 -0.0007 -0.0003 0.0000
H18 6.674 -1.443 -1.547 6.674 -1.443 -1.547 0.0000 -0.0017 -0.0004 0.0000
H19 0.137 -5.501 -3.118 0.137 -5.501 -3.118 0.0000 -0.0009 -0.0004 0.0000
H20 -0.901 -2.479 -2.224 -0.901 -2.479 -2.224 -0.0001 0.0015 0.0006 0.0000

Sum of the work: 0.0134 hartree. Energy above the relaxed shape: 0.0154 hartree

COC[C@@H]1C=C(c2ccco2)C1:

atom x y z x0 y0 z0 Fx Fy Fz work
C1 -3.140 -6.466 3.930 -3.174 -6.431 3.999 -0.0136 0.0221 0.0467 0.0022
O2 -1.300 -4.565 3.903 -1.303 -4.540 3.904 -0.0052 0.0071 -0.0068 0.0001
C3 -2.302 -2.252 3.019 -2.284 -2.233 3.000 -0.0083 0.0081 -0.0036 0.0000
C4 -0.117 -0.419 2.850 -0.155 -0.348 2.837 -0.0241 0.0226 -0.0036 0.0013
C5 -0.748 2.085 1.499 -0.780 2.117 1.517 -0.0218 0.0075 0.0216 0.0007
C6 0.868 1.670 -0.400 0.844 1.700 -0.398 -0.0057 0.0087 0.0077 0.0002
C7 1.533 3.042 -2.594 1.577 3.052 -2.631 0.0349 -0.0089 -0.0421 0.0015
C8 3.218 2.454 -4.546 3.234 2.485 -4.522 -0.0267 0.0404 0.0176 0.0006
C9 3.171 4.612 -6.231 3.158 4.558 -6.249 0.0081 -0.0243 -0.0063 0.0007
C10 1.446 6.221 -5.298 1.468 6.222 -5.278 0.0066 -0.0259 0.0232 0.0003
O11 0.493 5.311 -3.066 0.482 5.344 -3.078 -0.0134 0.0146 -0.0017 0.0003
C12 1.738 -0.774 0.673 1.745 -0.814 0.628 0.0300 -0.0443 -0.0157 0.0013
H13 -4.726 -5.932 5.260 -4.715 -5.895 5.270 0.0127 -0.0043 -0.0116 -0.0001
H14 -2.273 -8.107 4.686 -2.286 -8.142 4.698 0.0073 -0.0169 0.0027 0.0003
H15 -3.951 -6.788 2.160 -3.965 -6.791 2.122 -0.0102 -0.0066 -0.0332 0.0007
H16 -3.829 -1.489 4.311 -3.777 -1.547 4.269 0.0153 -0.0092 -0.0084 0.0008
H17 -3.210 -2.437 1.111 -3.128 -2.498 1.122 0.0074 -0.0035 0.0115 0.0005
H18 0.669 -0.170 4.710 0.747 -0.156 4.681 0.0083 -0.0008 0.0063 0.0002
H19 -2.086 3.619 1.973 -2.060 3.645 1.958 0.0104 -0.0106 -0.0054 0.0000
H20 4.420 0.895 -4.603 4.356 0.794 -4.649 0.0138 -0.0223 -0.0029 0.0008
H21 4.214 4.803 -7.988 4.212 4.780 -7.970 -0.0032 0.0010 0.0067 0.0001
H22 0.785 7.969 -5.881 0.785 8.030 -5.896 -0.0115 0.0269 -0.0075 0.0009
H23 3.768 -0.929 1.259 3.725 -0.879 1.187 -0.0165 0.0038 -0.0066 0.0007
H24 1.294 -2.475 -0.530 1.304 -2.465 -0.521 0.0052 0.0149 0.0114 0.0002

Sum of the work: 0.0143 hartree. Energy above the relaxed shape: 0.0144 hartree